A relaxed molecule: computed positions (Å); atoms in the order of the SMILES, hydrogens last

{"atoms": ["N", "C", "C", "N", "C", "S", "N", "C", "F", "F", "H", "H", "H", "H", "H"],
 "positions": [[0.067, -3.701, 0.978], [0.601, -2.687, 0.835], [1.263, -1.394, 0.655], [0.277, -0.402, 0.28], [0.649, 0.855, -0.007], [2.215, 1.382, 0.04], [-0.373, 1.728, -0.334], [-1.641, 1.362, -0.813], [-2.326, 0.653, 0.125], [-1.575, 0.546, -1.896], [2.024, -1.474, -0.12], [1.769, -1.11, 1.578], [-0.698, -0.642, 0.347], [-0.039, 2.64, -0.594], [-2.213, 2.248, -1.074]]}

Bonds of each atom but hydrogen, with their lengths:
N1: C2 1.155
C2: N1 1.155, C3 1.464
C3: C2 1.464, N4 1.448, H11 1.089, H12 1.090
N4: C3 1.448, C5 1.342, H13 1.006
C5: N4 1.342, S6 1.653, N7 1.383
S6: C5 1.653
N7: C5 1.383, C8 1.404, H14 1.005
C8: N7 1.404, F9 1.361, F10 1.358, H15 1.086
F9: C8 1.361
F10: C8 1.358

Double bond: C5=S6
Triple bond: N1#C2

SMILES: N#CCNC(=S)NC(F)F